Geometry and vibrations of COC(=O)c1cccc(Cc2ccncc2)c1, C14H13NO2 (calculated, isolated molecules, Å, at the energy minimum)

Frequencies (harmonic, cm-1): 7, 15, 39, 63, 107, 130, 160, 192, 208, 231, 240, 328, 353, 377, 384, 431, 473, 493, 502, 562, 632, 677, 683, 706, 752, 763, 797, 821, 827, 857, 886, 898, 926, 951, 954, 981, 1004, 1004, 1009, 1018, 1029, 1091, 1104, 1113, 1140, 1186, 1186, 1189, 1215, 1232, 1234, 1245, 1265, 1316, 1325, 1339, 1349, 1373, 1446, 1472, 1484, 1488, 1496, 1508, 1522, 1531, 1611, 1635, 1647, 1658, 1777, 3043, 3066, 3089, 3149, 3168, 3172, 3172, 3180, 3188, 3190, 3192, 3198, 3223
Zero-point energy: 632.1 kJ/mol
Entropy at 298.15 K (vibrations below 60 cm^-1 counted as 60): 512.0 J/(mol K)
Rotational constants (GHz): 1.295, 0.196, 0.188

30
C14H13NO2
C 2.9455 -3.7883 -2.8866
O 2.7299 -2.8048 -1.8692
C 1.6661 -2.0152 -2.0827
O 0.9485 -2.1191 -3.0474
C 1.4794 -1.0082 -1.0050
C 2.3173 -0.9445 0.1039
C 2.0861 0.0209 1.0786
C 1.0299 0.9117 0.9444
C 0.1862 0.8578 -0.1682
C -0.9580 1.8328 -0.3063
C -1.9209 1.7651 0.8510
C -2.5894 0.5822 1.1612
C -3.4648 0.5609 2.2370
N -3.7136 1.6182 3.0181
C -3.0686 2.7453 2.7176
C -2.1749 2.8674 1.6577
C 0.4196 -0.1100 -1.1362
H 2.0905 -4.4558 -2.9530
H 3.8336 -4.3300 -2.5829
H 3.0967 -3.3080 -3.8494
H 3.1353 -1.6417 0.2004
H 2.7303 0.0759 1.9444
H 0.8508 1.6534 1.7128
H -1.4916 1.6221 -1.2342
H -0.5691 2.8495 -0.3861
H -2.4255 -0.3140 0.5772
H -3.9941 -0.3487 2.4898
H -3.2745 3.5956 3.3552
H -1.6869 3.8141 1.4681
H -0.2141 -0.1844 -2.0098